Bond dissociation enthalpies, computed (gas phase, 298.15 K, machine-learned potential, ±2 kJ/mol)

**N#CCC=Cc1ccco1**

bond: radicals formed | bond dissociation enthalpy (kJ/mol)
C-H: N#C[CH]C=Cc1ccco1 + [H] (hydrogen atom) | 317.0
C-C: [CH2]C#N + [CH]=Cc1ccco1 | 402.2
C-C: [C]#N + [CH2]C=Cc1ccco1 | 418.4
C-H: N#CCC=[C]c1ccco1 + [H] (hydrogen atom) | 445.6
C-H: N#CC[C]=Cc1ccco1 + [H] (hydrogen atom) | 469.0
C-H: N#CCC=Cc1cc[c]o1 + [H] (hydrogen atom) | 501.6
C-H: N#CCC=Cc1c[c]co1 + [H] (hydrogen atom) | 502.7
C-H: N#CCC=Cc1[c]cco1 + [H] (hydrogen atom) | 503.4
C-C: [CH]=CCC#N + [c]1ccco1 | 536.4

**N#Cc1ccc(C=CB(O)O)cc1**

C-H: N#Cc1ccc([C]=CB(O)O)cc1 + [H] (hydrogen atom) | 419.7
C-H: N#Cc1ccc(C=[C]B(O)O)cc1 + [H] (hydrogen atom) | 438.6
C-H: N#Cc1c[c]c(C=CB(O)O)cc1 + [H] (hydrogen atom) | 471.7
C-H: N#Cc1[c]cc(C=CB(O)O)cc1 + [H] (hydrogen atom) | 478.6
C-C: N#Cc1cc[c]cc1 + [CH]=CB(O)O | 482.0
O-H: N#Cc1ccc(C=CB([O])O)cc1 + [H] (hydrogen atom) | 482.1
C-B: [CH]=Cc1ccc(C#N)cc1 + O[B]O | 487.1
C-C: [C]#N + OB(O)C=Cc1cc[c]cc1 | 560.5
B-O: N#Cc1ccc(C=C[B]O)cc1 + [OH] (hydroxyl radical) | 617.3

**N#Cc1ccc(C=CCl)cc1**

C-Cl: [CH]=Cc1ccc(C#N)cc1 + [Cl] (chlorine atom) | 393.6
C-H: N#Cc1ccc([C]=CCl)cc1 + [H] (hydrogen atom) | 433.9
C-H: N#Cc1ccc(C=[C]Cl)cc1 + [H] (hydrogen atom) | 452.7
C-H: N#Cc1c[c]c(C=CCl)cc1 + [H] (hydrogen atom) | 470.3
C-H: N#Cc1[c]cc(C=CCl)cc1 + [H] (hydrogen atom) | 479.3
C-C: N#Cc1cc[c]cc1 + [CH]=CCl | 489.8
C-C: [C]#N + ClC=Cc1cc[c]cc1 | 559.8

**N#Cc1ccc(C=CN)cc1**

N-H: N#Cc1ccc(C=C[NH])cc1 + [H] (hydrogen atom) | 351.0
C-N: [CH]=Cc1ccc(C#N)cc1 + [NH2] (amino radical) | 432.3
C-H: N#Cc1ccc([C]=CN)cc1 + [H] (hydrogen atom) | 444.4
C-H: N#Cc1ccc(C=[C]N)cc1 + [H] (hydrogen atom) | 445.2
C-H: N#Cc1c[c]c(C=CN)cc1 + [H] (hydrogen atom) | 461.0
C-H: N#Cc1[c]cc(C=CN)cc1 + [H] (hydrogen atom) | 477.5
C-C: N#Cc1cc[c]cc1 + [CH]=CN | 499.9
C-C: [C]#N + NC=Cc1cc[c]cc1 | 564.6

**NC(=O)C=CC1CC1**

C-H: NC(=O)C=C[C]1CC1 + [H] (hydrogen atom) | 389.3
C-N: [NH2] (amino radical) + O=[C]C=CC1CC1 | 407.8
C-C: N[C]=O + [CH]=CC1CC1 | 416.6
C-H: NC(=O)C=CC1[CH]C1 + [H] (hydrogen atom) | 448.6
C-H: NC(=O)C=[C]C1CC1 + [H] (hydrogen atom) | 448.6
C-H: NC(=O)[C]=CC1CC1 + [H] (hydrogen atom) | 458.4
C-C: [CH]=CC(N)=O + [CH]1CC1 | 464.7
N-H: [NH]C(=O)C=CC1CC1 + [H] (hydrogen atom) | 464.8

**NC(=O)C=CCC(=O)O**

C-C: [CH2]C=CC(N)=O + O=[C]O | 322.4
C-H: NC(=O)C=C[CH]C(=O)O + [H] (hydrogen atom) | 345.3
C-C: [CH]=CC(N)=O + [CH2]C(=O)O | 411.6
C-N: [NH2] (amino radical) + O=[C]C=CCC(=O)O | 417.3
C-C: N[C]=O + [CH]=CCC(=O)O | 422.8
C-H: NC(=O)C=[C]CC(=O)O + [H] (hydrogen atom) | 451.7
C-H: NC(=O)[C]=CCC(=O)O + [H] (hydrogen atom) | 460.3
C-O: NC(=O)C=CC[C]=O + [OH] (hydroxyl radical) | 466.1
O-H: NC(=O)C=CCC([O])=O + [H] (hydrogen atom) | 467.0
N-H: [NH]C(=O)C=CCC(=O)O + [H] (hydrogen atom) | 474.4

**NC(=O)C=CCCl**

C-Cl: [CH2]C=CC(N)=O + [Cl] (chlorine atom) | 282.5
C-H: NC(=O)C=C[CH]Cl + [H] (hydrogen atom) | 342.9
C-N: [NH2] (amino radical) + O=[C]C=CCCl | 414.0
C-C: [CH]=CC(N)=O + [CH2]Cl | 416.5
C-C: N[C]=O + [CH]=CCCl | 418.7
C-H: NC(=O)C=[C]CCl + [H] (hydrogen atom) | 456.9
C-H: NC(=O)[C]=CCCl + [H] (hydrogen atom) | 463.5
N-H: [NH]C(=O)C=CCCl + [H] (hydrogen atom) | 470.4

**NC(=O)C=CCF**

C-H: NC(=O)C=C[CH]F + [H] (hydrogen atom) | 344.7
C-F: [CH2]C=CC(N)=O + [F] (fluorine atom) | 401.0
C-N: [NH2] (amino radical) + O=[C]C=CCF | 413.7
C-C: N[C]=O + [CH]=CCF | 420.7
C-C: [CH]=CC(N)=O + [CH2]F | 431.1
C-H: NC(=O)C=[C]CF + [H] (hydrogen atom) | 463.9
C-H: NC(=O)[C]=CCF + [H] (hydrogen atom) | 464.8
N-H: [NH]C(=O)C=CCF + [H] (hydrogen atom) | 469.0